# Computed conformers (gas phase, atoms numbered as in the SMILES, hydrogens last, machine-learned potential, ±0.1 kcal/mol)

## c1ccc(NC[C@H]2C[C@@H]3CCCC[C@@H]3CN2)cc1

| conformer | shape | energy above the lowest (kcal/mol) |
| --- | --- | --- |
| 1 | C3-C4-N5-C6 -163°; C4-N5-C6-C7 170°; N5-C6-C7-C8 180° | 0.00 |
| 2 | C3-C4-N5-C6 -28°; C4-N5-C6-C7 -59°; N5-C6-C7-C8 -174° | 0.71 |
| 3 | C3-C4-N5-C6 -30°; C4-N5-C6-C7 -68°; N5-C6-C7-C8 173° | 1.22 |
| 4 | C3-C4-N5-C6 20°; C4-N5-C6-C7 170°; N5-C6-C7-C8 -176°; hydrogen bond N5-H···N16 2.24 Å | 1.36 |
| 5 | C3-C4-N5-C6 -162°; C4-N5-C6-C7 176°; N5-C6-C7-C8 63° | 2.96 |

## c1ccc(NC[C@H]2C[C@H]3CCN[C@@H]3C2)cc1

| conformer | shape | energy above the lowest (kcal/mol) |
| --- | --- | --- |
| 1 | C3-C4-N5-C6 165°; C4-N5-C6-C7 -173°; N5-C6-C7-C8 62° | 0.00 |
| 2 | C3-C4-N5-C6 -163°; C4-N5-C6-C7 171°; N5-C6-C7-C8 171° | 0.01 |
| 3 | C3-C4-N5-C6 -24°; C4-N5-C6-C7 -65°; N5-C6-C7-C8 172° | 0.15 |
| 4 | C3-C4-N5-C6 -19°; C4-N5-C6-C7 -178°; N5-C6-C7-C8 -63° | 0.45 |
| 5 | C3-C4-N5-C6 14°; C4-N5-C6-C7 -87°; N5-C6-C7-C8 174° | 0.60 |

## c1ccc(NC[C@H]2C[C@@H]3CCN[C@H]3C2)cc1

| conformer | shape | energy above the lowest (kcal/mol) |
| --- | --- | --- |
| 1 | C3-C4-N5-C6 -164°; C4-N5-C6-C7 176°; N5-C6-C7-C8 68° | 0.00 |
| 2 | C3-C4-N5-C6 -163°; C4-N5-C6-C7 174°; N5-C6-C7-C8 -180° | 0.04 |
| 3 | C3-C4-N5-C6 -18°; C4-N5-C6-C7 -179°; N5-C6-C7-C8 -57° | 0.50 |
| 4 | C3-C4-N5-C6 -158°; C4-N5-C6-C7 63°; N5-C6-C7-C8 68° | 0.59 |

## c1ccc(NC[C@H]2C[C@@H]3CCN[C@@H]3C2)cc1

| conformer | shape | energy above the lowest (kcal/mol) |
| --- | --- | --- |
| 1 | C3-C4-N5-C6 -164°; C4-N5-C6-C7 170°; N5-C6-C7-C8 176° | 0.00 |
| 2 | C3-C4-N5-C6 -23°; C4-N5-C6-C7 -65°; N5-C6-C7-C8 -178° | 0.20 |
| 3 | C3-C4-N5-C6 -27°; C4-N5-C6-C7 -62°; N5-C6-C7-C8 -178° | 0.56 |
| 4 | C3-C4-N5-C6 16°; C4-N5-C6-C7 175°; N5-C6-C7-C8 177° | 0.88 |
| 5 | C3-C4-N5-C6 -148°; C4-N5-C6-C7 79°; N5-C6-C7-C8 178° | 1.01 |

## c1ccc(NC[C@H]2C[C@H]3NCC[C@@H]3C[C@H]3CCN[C@@H]23)cc1

| conformer | shape | energy above the lowest (kcal/mol) |
| --- | --- | --- |
| 1 | C3-C4-N5-C6 -18°; C4-N5-C6-C7 -176°; N5-C6-C7-C8 -64°; hydrogen bond N5-H···N18 2.11 Å | 0.00 |
| 2 | C3-C4-N5-C6 -26°; C4-N5-C6-C7 -61°; N5-C6-C7-C8 -168° | 1.06 |
| 3 | C3-C4-N5-C6 15°; C4-N5-C6-C7 -88°; N5-C6-C7-C8 173° | 2.12 |
| 4 | C3-C4-N5-C6 -18°; C4-N5-C6-C7 -171°; N5-C6-C7-C8 72° | 2.47 |

## c1ccc(NC[C@H]2C[C@H]3NCC[C@@H]3C[C@@H]3CCN[C@@H]32)cc1

| conformer | shape | energy above the lowest (kcal/mol) |
| --- | --- | --- |
| 1 | C3-C4-N5-C6 154°; C4-N5-C6-C7 -62°; N5-C6-C7-C8 167°; hydrogen bond N5-H···N18 2.21 Å | 0.00 |
| 2 | C3-C4-N5-C6 -21°; C4-N5-C6-C7 -64°; N5-C6-C7-C8 164°; hydrogen bond N5-H···N18 2.21 Å | 0.50 |
| 3 | C3-C4-N5-C6 15°; C4-N5-C6-C7 173°; N5-C6-C7-C8 175°; hydrogen bond N5-H···N18 2.01 Å | 0.71 |
| 4 | C3-C4-N5-C6 -14°; C4-N5-C6-C7 -87°; N5-C6-C7-C8 -55° | 2.12 |
| 5 | C3-C4-N5-C6 -163°; C4-N5-C6-C7 -90°; N5-C6-C7-C8 -179° | 2.47 |